**Computed bond dissociation enthalpies (isolated molecules, 298.15 K, some bonds left out, machine-learned potential, ±0.02 eV)**

C=CN(C)CCC#N

| bond | radicals formed | bond dissociation enthalpy (eV) |
| --- | --- | --- |
| C-N | C=C[N]CCC#N + methyl radical ([CH3]) | 2.985 |
| C-N | C=C[N]C + [CH2]CC#N | 3.074 |
| C-C | [CH2]N(C)C=C + [CH2]C#N | 3.187 |
| C-H | [CH2]N(C=C)CCC#N + hydrogen atom ([H]) | 3.960 |
| C-H | C=CN(C)[CH]CC#N + hydrogen atom ([H]) | 4.020 |
| C-H | C=CN(C)C[CH]C#N + hydrogen atom ([H]) | 4.051 |
| C-N | vinyl radical ([CH]=C) + C[N]CCC#N | 4.127 |
| C-H | C=[C]N(C)CCC#N + hydrogen atom ([H]) | 4.640 |
| C-H | [CH]=CN(C)CCC#N + hydrogen atom ([H]) | 4.894 |
| C-C | [CH2]CN(C)C=C + [C]#N | 5.247 |

methylperoxybenzene (COOc1ccccc1)

| bond | radicals formed | bond dissociation enthalpy (eV) |
| --- | --- | --- |
| O-O | methoxy radical (C[O]) + phenoxy radical ([O]c1ccccc1) | 0.763 |
| C-O | methyl radical ([CH3]) + [O]Oc1ccccc1 | 2.945 |
| C-O | CO[O] + phenyl radical ([c]1ccccc1) | 3.583 |
| C-H | COOc1c[c]ccc1 + hydrogen atom ([H]) | 4.883 |
| C-H | COOc1cc[c]cc1 + hydrogen atom ([H]) | 4.931 |
| C-H | COOc1[c]cccc1 + hydrogen atom ([H]) | 4.975 |

CC(N)F

| bond | radicals formed | bond dissociation enthalpy (eV) |
| --- | --- | --- |
| C-C | methyl radical ([CH3]) + N[CH]F | 4.024 |
| C-N | C[CH]F + amino radical ([NH2]) | 4.138 |
| C-H | C[C](N)F + hydrogen atom ([H]) | 4.268 |
| C-H | [CH2]C(N)F + hydrogen atom ([H]) | 4.487 |
| N-H | CC([NH])F + hydrogen atom ([H]) | 4.522 |
| C-F | C[CH]N + fluorine atom ([F]) | 5.029 |

COCCC(C)C

| bond | radicals formed | bond dissociation enthalpy (eV) |
| --- | --- | --- |
| C-O | methyl radical ([CH3]) + CC(C)CC[O] | 3.634 |
| C-O | methoxy radical (C[O]) + [CH2]CC(C)C | 3.726 |
| C-C | [CH2]OC + [CH2]C(C)C | 3.748 |
| C-C | [CH2]COC + isopropyl radical (C[CH]C) | 3.825 |
| C-C | C[CH]CCOC + methyl radical ([CH3]) | 3.827 |
| C-H | CO[CH]CC(C)C + hydrogen atom ([H]) | 4.109 |
| C-H | [CH2]OCCC(C)C + hydrogen atom ([H]) | 4.167 |
| C-H | COCC[C](C)C + hydrogen atom ([H]) | 4.218 |
| C-H | COC[CH]C(C)C + hydrogen atom ([H]) | 4.340 |
| C-H | [CH2]C(C)CCOC + hydrogen atom ([H]) | 4.410 |